Molecules relaxed and distorted: calculated positions (bohr); atoms in the order of the SMILES, hydrogens last

COP(OC)OCOc1ccccc1

Relaxed:
atom x y z
C1 -7.706 -0.001 -0.777
O2 -7.041 -0.975 1.660
P3 -4.279 -0.678 2.818
O4 -3.871 2.292 2.203
C5 -1.452 3.332 2.795
O6 -2.542 -1.881 0.504
C7 -0.652 -3.615 1.181
O8 1.571 -2.414 1.980
C9 3.018 -1.243 0.178
C10 5.362 -0.374 1.006
C11 6.966 0.840 -0.672
C12 6.253 1.194 -3.180
C13 3.911 0.329 -3.981
C14 2.269 -0.884 -2.317
H15 -9.618 -0.639 -1.154
H16 -7.635 2.050 -0.760
H17 -6.427 -0.732 -2.210
H18 -0.746 2.596 4.589
H19 -1.689 5.364 2.937
H20 -0.101 2.886 1.307
H21 -0.284 -4.786 -0.472
H22 -1.237 -4.765 2.783
H23 5.887 -0.676 2.957
H24 8.783 1.507 -0.019
H25 7.505 2.140 -4.485
H26 3.325 0.610 -5.919
H27 0.427 -1.477 -2.956

0.0580 hartree higher:
atom x y z
C1 -7.668 -0.020 -0.823
O2 -6.948 -0.821 1.575
P3 -4.308 -0.543 2.957
O4 -3.976 2.216 2.255
C5 -1.501 3.337 2.793
O6 -2.460 -1.794 0.390
C7 -0.765 -3.517 1.173
O8 1.626 -2.448 1.867
C9 3.115 -1.194 0.162
C10 5.372 -0.382 1.016
C11 7.032 0.633 -0.682
C12 6.175 1.136 -3.051
C13 3.822 0.195 -4.079
C14 2.246 -0.833 -2.268
H15 -9.661 -0.740 -1.212
H16 -7.547 2.076 -0.792
H17 -6.420 -0.692 -2.194
H18 -0.808 2.604 4.676
H19 -1.646 5.387 2.934
H20 -0.022 2.808 1.333
H21 -0.271 -4.757 -0.534
H22 -1.334 -4.747 2.765
H23 5.797 -0.802 2.836
H24 8.767 1.359 -0.011
H25 7.592 2.155 -4.422
H26 3.379 0.671 -6.010
H27 0.423 -1.440 -2.950

C=C[C@H](O/C=C\C(=O)OC)C(F)(F)F

Relaxed:
atom x y z
C1 -3.640 3.095 2.381
C2 -1.839 4.743 1.783
C3 0.582 3.980 0.526
O4 0.587 1.344 0.152
C5 1.732 0.459 -1.937
C6 1.490 -1.936 -2.712
C7 -0.112 -3.823 -1.455
O8 -1.504 -3.474 0.317
O9 0.150 -6.089 -2.596
C10 -1.356 -8.050 -1.507
C11 2.865 4.703 2.131
F12 2.840 3.608 4.384
F13 5.017 4.042 0.977
F14 2.921 7.208 2.470
H15 -3.429 1.101 1.983
H16 -5.353 3.735 3.284
H17 -2.033 6.735 2.194
H18 0.809 4.978 -1.271
H19 2.902 1.787 -2.966
H20 2.518 -2.516 -4.373
H21 -0.818 -8.364 0.450
H22 -3.347 -7.550 -1.580
H23 -0.986 -9.718 -2.637

0.0387 hartree higher:
atom x y z
C1 -3.640 3.095 2.381
C2 -1.839 4.743 1.783
C3 0.582 3.980 0.526
O4 0.587 1.344 0.152
C5 1.732 0.459 -1.937
C6 1.490 -1.936 -2.712
C7 -0.112 -3.823 -1.455
O8 -1.504 -3.474 0.317
O9 0.150 -6.089 -2.596
C10 -1.356 -8.050 -1.507
C11 2.865 4.703 2.131
F12 2.840 3.608 4.384
F13 5.017 4.042 0.977
F14 2.921 7.208 2.470
H15 -3.364 0.505 1.864
H16 -5.353 3.735 3.284
H17 -2.033 6.735 2.194
H18 0.809 4.978 -1.271
H19 2.902 1.787 -2.966
H20 2.518 -2.516 -4.373
H21 -0.818 -8.364 0.450
H22 -3.347 -7.550 -1.580
H23 -0.986 -9.718 -2.637

C=C[C@H](CN)O/C=C\C(C)C

Relaxed:
atom x y z
C1 2.317 -4.737 -5.314
C2 0.437 -3.285 -4.482
C3 -0.432 -3.243 -1.794
C4 -3.152 -4.153 -1.529
N5 -4.137 -4.148 1.033
O6 -0.413 -0.730 -0.799
C7 1.937 0.270 -0.426
C8 2.276 2.403 0.869
C9 0.211 3.905 2.100
C10 0.580 6.725 1.627
C11 0.123 3.358 4.937
H12 2.861 -4.761 -7.282
H13 3.357 -5.949 -4.037
H14 -0.581 -2.058 -5.770
H15 0.806 -4.435 -0.638
H16 -3.280 -6.061 -2.297
H17 -4.347 -2.943 -2.695
H18 -3.155 -5.372 2.124
H19 -3.885 -2.413 1.798
H20 3.489 -0.758 -1.276
H21 4.201 3.070 1.064
H22 -1.588 3.325 1.274
H23 -0.925 7.819 2.507
H24 2.374 7.358 2.426
H25 0.597 7.146 -0.388
H26 1.906 3.883 5.829
H27 -0.197 1.355 5.290
H28 -1.384 4.431 5.846

0.0210 hartree higher:
atom x y z
C1 2.327 -4.681 -5.380
C2 0.427 -3.281 -4.472
C3 -0.427 -3.241 -1.755
C4 -3.198 -4.161 -1.513
N5 -4.098 -4.143 1.032
O6 -0.391 -0.717 -0.786
C7 1.971 0.236 -0.447
C8 2.285 2.389 0.848
C9 0.251 3.959 2.112
C10 0.559 6.817 1.532
C11 0.177 3.314 4.976
H12 2.861 -4.747 -7.250
H13 3.396 -5.980 -4.040
H14 -0.538 -2.077 -5.745
H15 0.788 -4.419 -0.648
H16 -3.278 -6.028 -2.288
H17 -4.430 -2.869 -2.695
H18 -3.168 -5.368 2.125
H19 -3.892 -2.406 1.892
H20 3.527 -0.673 -1.279
H21 4.224 3.099 1.054
H22 -1.537 3.317 1.259
H23 -0.900 7.829 2.445
H24 2.364 7.415 2.429
H25 0.619 7.120 -0.336
H26 1.935 3.939 5.875
H27 -0.203 1.382 5.219
H28 -1.413 4.468 5.768

C#CC/C(=C\CC)C1CC1

Relaxed:
atom x y z
C1 6.573 -0.313 0.163
C2 4.604 0.832 0.138
C3 2.179 2.168 0.108
C4 -0.010 0.388 0.569
C5 -1.748 -0.175 -1.178
C6 -1.893 0.755 -3.849
C7 -1.033 -1.273 -5.718
C8 -0.045 -0.709 3.155
C9 -2.425 -1.623 4.380
C10 -1.219 0.793 5.279
H11 8.313 -1.310 0.183
H12 2.203 3.602 1.594
H13 1.985 3.152 -1.686
H14 -3.186 -1.540 -0.653
H15 -0.764 2.456 -4.113
H16 -3.844 1.278 -4.266
H17 -1.252 -0.634 -7.661
H18 0.945 -1.748 -5.404
H19 -2.137 -2.997 -5.483
H20 1.667 -1.711 3.660
H21 -2.297 -3.263 5.585
H22 -4.168 -1.460 3.336
H23 -0.290 0.802 7.092
H24 -2.156 2.533 4.766

0.4119 hartree higher:
atom x y z
C1 6.279 -0.063 -0.059
C2 4.382 0.581 0.323
C3 1.968 1.930 0.028
C4 -0.004 0.346 0.508
C5 -1.802 0.039 -1.203
C6 -1.799 0.888 -3.979
C7 -0.756 -1.306 -5.664
C8 -0.137 -0.744 3.346
C9 -2.320 -1.219 4.569
C10 -0.998 0.691 5.355
H11 8.504 -1.145 0.140
H12 2.004 3.640 1.648
H13 1.690 3.323 -1.374
H14 -3.317 -1.700 -0.734
H15 -0.884 2.235 -4.087
H16 -3.996 1.288 -4.257
H17 -1.346 -0.586 -7.560
H18 0.919 -1.579 -5.145
H19 -2.127 -3.041 -5.940
H20 1.636 -1.799 3.768
H21 -2.080 -3.520 5.459
H22 -4.296 -1.636 3.453
H23 -0.297 1.035 6.772
H24 -2.232 2.809 4.639

Cc1ccc(/C(C[N+](=O)[O-])=N\O)cc1

0.0139 hartree higher:
atom x y z
C1 -0.223 5.496 -4.653
C2 0.065 3.394 -2.769
C3 0.263 3.727 -0.253
C4 0.532 2.009 1.576
C5 0.606 -0.521 0.803
C6 0.803 -2.624 2.624
C7 -0.503 -5.066 2.044
N8 -3.275 -4.671 1.595
O9 -4.369 -3.209 2.996
O10 -4.246 -5.885 -0.110
N11 2.037 -2.724 4.710
O12 3.408 -0.539 5.224
C13 0.372 -1.056 -1.769
C14 0.128 0.879 -3.528
H15 -1.973 6.534 -4.326
H16 -0.258 4.769 -6.575
H17 1.331 6.838 -4.497
H18 0.185 5.863 0.446
H19 0.668 2.465 3.556
H20 -0.356 -6.325 3.660
H21 0.206 -5.994 0.359
H22 4.249 -0.983 6.770
H23 0.385 -2.990 -2.433
H24 -0.029 0.417 -5.513

Relaxed:
atom x y z
C1 -0.223 5.496 -4.653
C2 0.065 3.394 -2.769
C3 0.256 3.920 -0.189
C4 0.532 2.009 1.576
C5 0.606 -0.521 0.803
C6 0.803 -2.624 2.624
C7 -0.503 -5.066 2.044
N8 -3.275 -4.671 1.595
O9 -4.369 -3.209 2.996
O10 -4.246 -5.885 -0.110
N11 2.037 -2.724 4.710
O12 3.408 -0.539 5.224
C13 0.372 -1.056 -1.769
C14 0.128 0.879 -3.528
H15 -1.973 6.534 -4.326
H16 -0.258 4.769 -6.575
H17 1.331 6.838 -4.497
H18 0.185 5.863 0.446
H19 0.668 2.465 3.556
H20 -0.356 -6.325 3.660
H21 0.206 -5.994 0.359
H22 4.249 -0.983 6.770
H23 0.385 -2.990 -2.433
H24 -0.029 0.417 -5.513

COCC(=O)/C=C\[C@H](O)C(=O)OC

0.2608 hartree higher:
atom x y z
C1 -2.438 -3.214 4.718
O2 -0.809 -1.745 5.978
C3 1.588 -2.454 4.485
C4 1.883 -0.935 2.364
O5 3.209 -1.363 0.239
C6 0.667 1.808 2.485
C7 0.703 2.886 0.249
C8 2.086 2.932 -2.287
O9 3.227 5.623 -2.824
C10 0.167 2.074 -4.352
O11 0.123 3.441 -5.973
O12 -1.001 -0.262 -3.329
C13 -2.423 -1.102 -5.511
H14 -4.219 -3.030 6.017
H15 -3.279 -2.353 2.877
H16 -2.307 -5.386 4.506
H17 2.262 -4.347 4.383
H18 3.365 -2.087 6.184
H19 -0.504 2.108 3.885
H20 0.045 4.968 0.837
H21 3.809 1.614 -2.373
H22 2.406 5.612 -4.404
H23 -3.278 -2.590 -4.967
H24 -4.113 -0.048 -5.807
H25 -1.383 -1.299 -7.435

Relaxed:
atom x y z
C1 -2.530 -3.300 4.757
O2 -0.480 -2.129 6.008
C3 1.793 -2.460 4.675
C4 1.932 -0.952 2.222
O5 3.102 -1.801 0.434
C6 0.679 1.548 2.247
C7 0.763 3.247 0.373
C8 2.059 2.998 -2.137
O9 3.014 5.371 -2.857
C10 0.235 2.077 -4.164
O11 -0.102 3.234 -6.102
O12 -0.867 -0.096 -3.588
C13 -2.518 -1.070 -5.507
H14 -4.197 -2.996 5.913
H15 -2.844 -2.480 2.885
H16 -2.197 -5.330 4.546
H17 2.135 -4.445 4.215
H18 3.310 -1.799 5.907
H19 -0.319 2.017 3.966
H20 -0.156 5.059 0.636
H21 3.562 1.591 -2.014
H22 2.379 5.685 -4.542
H23 -3.209 -2.853 -4.777
H24 -4.067 0.237 -5.838
H25 -1.478 -1.350 -7.254